Relaxed molecules: calculated positions (Å); atoms in the order of the SMILES, hydrogens last

# CN(C)c1cccnc1[N+](=O)[O-]

atom	x (Å)	y (Å)	z (Å)
C1	1.417	-0.841	-1.421
N2	1.177	-0.368	-0.058
C3	1.712	-1.300	0.917
C4	-0.131	0.069	0.192
C5	-1.037	-0.584	1.027
C6	-2.308	-0.052	1.221
C7	-2.659	1.117	0.569
N8	-1.805	1.777	-0.222
C9	-0.609	1.262	-0.366
N10	0.302	2.096	-1.176
O11	1.081	2.803	-0.563
O12	0.195	2.027	-2.391
H13	0.973	-1.832	-1.580
H14	2.491	-0.910	-1.583
H15	1.001	-0.154	-2.148
H16	1.259	-2.299	0.849
H17	1.568	-0.911	1.922
H18	2.780	-1.405	0.736
H19	-0.753	-1.501	1.520
H20	-3.018	-0.550	1.865
H21	-3.639	1.556	0.685

# C=C[C@H](CF)C[C@@H](C=C)COC

atom	x (Å)	y (Å)	z (Å)
C1	2.981	0.546	0.690
C2	2.039	-0.248	1.194
C3	0.629	0.169	1.474
C4	0.341	0.129	2.963
F5	1.149	1.030	3.639
C6	-0.379	-0.744	0.770
C7	-0.243	-0.787	-0.756
C8	-1.284	-1.698	-1.335
C9	-1.013	-2.836	-1.971
C10	-0.340	0.603	-1.369
O11	-1.528	1.221	-0.923
C12	-1.684	2.503	-1.486
H13	3.986	0.190	0.512
H14	2.770	1.580	0.452
H15	2.284	-1.280	1.433
H16	0.484	1.200	1.142
H17	-0.695	0.403	3.161
H18	0.537	-0.863	3.374
H19	-0.264	-1.764	1.148
H20	-1.391	-0.421	1.021
H21	0.744	-1.178	-1.016
H22	-2.315	-1.384	-1.206
H23	-1.799	-3.464	-2.365
H24	0.007	-3.168	-2.113
H25	-0.345	0.525	-2.463
H26	0.528	1.210	-1.083
H27	-0.852	3.158	-1.209
H28	-2.610	2.919	-1.100
H29	-1.739	2.451	-2.577

# CC#C[S@@](C)=O

atom	x (Å)	y (Å)	z (Å)
C1	-1.494	-1.364	1.752
C2	-0.580	-0.484	1.037
C3	0.166	0.253	0.433
S4	1.271	1.401	-0.237
C5	1.303	0.661	-1.877
O6	0.595	2.703	-0.372
H7	-1.922	-2.103	1.078
H8	-0.976	-1.884	2.555
H9	-2.305	-0.783	2.186
H10	1.973	1.275	-2.473
H11	0.295	0.684	-2.282
H12	1.678	-0.357	-1.801

# COCC/C=C/F

atom	x (Å)	y (Å)	z (Å)
C1	1.521	2.111	-0.446
O2	0.658	1.042	-0.754
C3	0.917	-0.087	0.048
C4	-0.090	-1.163	-0.310
C5	-1.495	-0.743	-0.015
C6	-2.273	-1.422	0.815
F7	-3.534	-1.036	1.080
H8	2.568	1.827	-0.592
H9	1.389	2.440	0.588
H10	1.277	2.929	-1.117
H11	0.831	0.179	1.109
H12	1.938	-0.446	-0.130
H13	0.017	-1.384	-1.373
H14	0.154	-2.073	0.240
H15	-1.877	0.151	-0.488
H16	-1.999	-2.323	1.343

# C#CC[C@@H](CC=O)OC

atom	x (Å)	y (Å)	z (Å)
C1	1.112	1.589	2.914
C2	0.834	0.573	2.328
C3	0.490	-0.632	1.581
C4	-0.194	-0.322	0.252
C5	0.714	0.479	-0.675
C6	0.016	1.379	-1.655
O7	-1.159	1.651	-1.629
O8	-0.518	-1.589	-0.287
C9	-1.372	-1.534	-1.411
H10	1.354	2.475	3.446
H11	-0.179	-1.258	2.170
H12	1.390	-1.219	1.385
H13	-1.109	0.249	0.435
H14	1.378	-0.198	-1.219
H15	1.365	1.135	-0.086
H16	0.671	1.826	-2.425
H17	-2.260	-0.932	-1.205
H18	-0.868	-1.116	-2.286
H19	-1.664	-2.557	-1.631

# C#CCC[C@@](N)(O)C(=O)O

atom	x (Å)	y (Å)	z (Å)
C1	2.890	-1.448	2.121
C2	1.896	-1.352	1.446
C3	0.701	-1.192	0.622
C4	0.588	0.236	0.093
C5	-0.610	0.451	-0.836
N6	-0.621	1.838	-1.242
O7	-0.554	-0.426	-1.935
C8	-1.911	0.172	-0.067
O9	-2.453	-0.901	-0.104
O10	-2.355	1.191	0.665
H11	3.761	-1.545	2.720
H12	-0.180	-1.455	1.210
H13	0.743	-1.887	-0.217
H14	1.484	0.473	-0.486
H15	0.535	0.939	0.925
H16	-1.214	1.947	-2.057
H17	0.309	2.134	-1.504
H18	-1.186	-1.134	-1.750
H19	-1.822	1.959	0.394

# C=Cc1ccc(Cl)cc1

atom	x (Å)	y (Å)	z (Å)
C1	0.732	2.797	-0.220
C2	0.902	1.576	-0.735
C3	0.279	0.333	-0.265
C4	-0.612	0.287	0.814
C5	-1.178	-0.909	1.224
C6	-0.856	-2.083	0.552
Cl7	-1.563	-3.578	1.061
C8	0.022	-2.072	-0.521
C9	0.582	-0.863	-0.918
H10	0.090	2.987	0.629
H11	1.243	3.647	-0.647
H12	1.564	1.463	-1.586
H13	-0.870	1.194	1.343
H14	-1.865	-0.940	2.057
H15	0.261	-2.990	-1.033
H16	1.268	-0.849	-1.755

# C[C@@H]1CCC=C[C@H]1[S@](C)=O

atom	x (Å)	y (Å)	z (Å)
C1	-1.892	-1.260	-0.508
C2	-0.947	-0.095	-0.782
C3	0.158	-0.469	-1.771
C4	1.062	-1.572	-1.230
C5	1.414	-1.361	0.212
C6	0.790	-0.484	1.005
C7	-0.320	0.396	0.526
S8	0.281	2.109	0.243
C9	0.714	2.473	1.948
O10	-0.920	2.926	-0.057
H11	-2.716	-0.945	0.132
H12	-1.380	-2.085	-0.013
H13	-2.315	-1.634	-1.441
H14	-1.529	0.729	-1.197
H15	0.762	0.417	-1.979
H16	-0.286	-0.779	-2.717
H17	1.977	-1.632	-1.823
H18	0.581	-2.549	-1.328
H19	2.193	-1.986	0.633
H20	1.082	-0.410	2.045
H21	-1.092	0.516	1.291
H22	-0.167	2.325	2.572
H23	1.542	1.848	2.269
H24	1.009	3.520	1.968